**Electron affinities of radicals, calculated (gas phase, 298.15 K, machine-learned potential, ±0.02 eV)**

radical,anion,electron affinity (eV)
N#C[CH]OC(=O)C(O)C(N)=O,N#C[CH-]OC(=O)C(O)C(N)=O,2.102
N#CCOC(=O)[C](O)C(N)=O,N#CCOC(=O)[C-](O)C(N)=O,2.467
N#CCOC(=O)C([O])C(N)=O,N#CCOC(=O)C([O-])C(N)=O,3.322
N#CCOC(=O)C(O)C([NH])=O,N#CCOC(=O)C(O)C([NH-])=O,3.818
[C]#Cc1ccc(C(C)=O)cc1,[C-]#Cc1ccc(C(C)=O)cc1,3.534
C#Cc1ccc(C([CH2])=O)cc1,C#Cc1ccc(C([CH2-])=O)cc1,2.242
NCC1=Cc2cccc(CO)c2[N]1,NCc1cc2cccc(CO)c2[n-]1,2.950
COC1(Cl)CCC(C)[N]C1,COC1(Cl)CCC(C)[N-]C1,1.289
COC(=O)[C](N)C(=O)NCC(F)(F)F,COC(=O)[C-](N)C(=O)NCC(F)(F)F,1.932
COC(=O)C([NH])C(=O)NCC(F)(F)F,COC(=O)C([NH-])C(=O)NCC(F)(F)F,2.191
COC(=O)C(N)C(=O)[N]CC(F)(F)F,COC(=O)C(N)C(=O)[N-]CC(F)(F)F,3.730
COc1ccnc([N]O)n1,COc1ccnc([N-]O)n1,2.106
COc1ccnc(N[O])n1,COc1ccnc(N[O-])n1,1.496
[CH2]S(=O)(=O)c1nc(OC)n(P(C)CC(C)(C)O)n1,[CH2-]S(=O)(=O)c1nc(OC)n(P(C)CC(C)(C)O)n1,2.525
[CH2]C(=O)c1cccc(Cc2ccccc2)c1,[CH2-]C(=O)c1cccc(Cc2ccccc2)c1,2.118
[CH2]C(=O)Oc1ccccc1CO,[CH2-]C(=O)Oc1ccccc1CO,2.611
CC(=O)Oc1ccccc1C[O],CC(=O)Oc1ccccc1C[O-],2.440